**Computed geometry (isolated molecules, Å, at the energy minimum)**

NC(=O)[C@@H]1C[C@@H](F)c2nncnc2O[C@H]1C(=O)O, C9H9FN4O4

27
C9H9FN4O4
C -0.15 -0.66 -0.74
H -0.59 -1.30 1.24
H -1.28 1.58 0.45
H -1.55 0.86 2.03
O 1.27 -0.68 -0.51
O -0.86 -2.96 -0.90
F 0.99 0.29 2.47
N 2.11 2.67 0.55
H -2.63 -2.18 1.68
N -3.12 -1.56 1.07
N 2.89 0.73 -1.22
C 1.88 0.52 -0.42
C 3.46 1.94 -1.11
C -0.96 -0.55 0.53
H -0.17 -2.83 -3.09
C -2.42 -0.81 0.18
H 0.43 2.20 2.18
H -4.05 -1.82 0.80
C -0.40 -1.99 -1.44
H -0.40 0.15 -1.43
N 3.10 2.92 -0.31
O -2.92 -0.30 -0.81
O -0.02 -1.95 -2.72
C 1.50 1.49 0.53
H 4.30 2.14 -1.76
C -0.89 0.84 1.16
C 0.49 1.27 1.61

Rotational constants (GHz): 0.719, 0.331, 0.262

NC(=O)[C@@H]1C[C@H](F)c2nncnc2O[C@@H]1C(=O)O, C9H9FN4O4

27
C9H9FN4O4
H 0.64 -2.60 0.88
H -4.02 -2.32 -2.06
C -3.10 -2.11 -1.54
C 1.50 0.98 -1.19
N -1.51 -2.84 -0.11
O -0.47 2.15 2.80
H 0.26 -0.77 2.32
C -0.04 0.79 0.90
F 1.45 -1.54 -0.63
O 2.51 1.26 -0.59
C -0.85 -1.70 -0.30
C 0.11 1.14 -0.59
H 2.09 2.31 0.97
O 1.48 0.61 -2.46
N -2.52 -0.93 -1.78
H 2.40 0.56 -2.76
C 0.28 1.93 1.87
C 0.48 -1.64 0.38
H -0.11 2.20 -0.71
C 0.67 -0.49 1.35
N 1.41 2.63 1.65
N -2.67 -3.06 -0.72
C -1.39 -0.70 -1.14
H -1.11 0.66 1.04
H 1.68 3.31 2.34
H 1.74 -0.33 1.47
O -0.89 0.51 -1.40

Rotational constants (GHz): 0.701, 0.347, 0.304

C=C(CO/C=C\c1ccco1)c1ccccc1, C15H14O2

31
C15H14O2
C 0.47 1.30 -2.46
C 2.73 0.70 -1.34
O 2.37 2.70 -2.26
H -3.86 -0.66 0.09
H 4.20 3.59 -1.89
H -2.56 -0.97 4.40
C -0.83 -1.79 -1.13
H -1.32 0.16 -2.58
C -1.40 -0.89 1.21
H 2.57 -0.32 -1.02
C -1.88 -0.78 3.58
C -0.30 0.22 -2.22
H 0.04 2.10 -3.04
C 3.90 1.49 -1.18
C -1.84 -1.23 -0.17
H 0.54 -0.15 0.64
H -3.23 -1.56 2.11
C -0.14 -0.34 1.46
C 1.82 1.47 -2.00
C -0.63 -0.23 3.82
C -3.11 -1.07 -0.57
H 4.83 1.21 -0.71
O 0.17 -0.84 -1.53
H -3.41 -1.36 -1.56
H -0.27 -2.60 -0.68
H -0.33 0.03 4.83
H 1.21 0.42 2.93
C 0.24 -0.01 2.76
H -1.34 -2.16 -2.02
C 3.63 2.69 -1.76
C -2.26 -1.11 2.29

Rotational constants (GHz): 0.776, 0.276, 0.221

OCCN(O)c1cc(/N=C\c2cccnn2)c2ccnnc2c1F, C15H13FN6O2

37
C15H13FN6O2
O -1.79 -1.18 -1.76
C 0.53 0.75 2.12
C -0.36 -0.75 0.45
N 1.26 -1.57 2.06
C 2.73 -0.58 -0.54
H 2.62 -3.04 1.82
C 0.49 -0.53 1.50
C -1.17 0.29 -0.07
C 3.24 -0.47 -1.81
H 3.99 -1.65 -3.46
C 2.14 -2.17 1.37
H -0.42 -1.72 -0.01
C -0.26 1.80 1.60
H -5.37 0.28 -1.75
N 3.49 -2.86 -1.90
C 3.59 -1.65 -2.46
F -1.84 2.53 -0.01
H -3.09 1.62 -2.63
N 0.52 3.34 3.13
N -0.25 3.06 2.11
H -3.62 0.96 -0.14
N 3.02 -2.96 -0.66
H -1.48 -0.96 -2.64
C -4.32 0.26 -2.03
C 1.34 1.07 3.22
C -1.10 1.54 0.49
H -4.16 -0.59 -2.70
H -3.72 -0.81 -0.26
H 1.96 0.33 3.69
H 1.87 2.69 4.53
H 2.43 0.29 0.03
H 3.36 0.49 -2.29
C 2.63 -1.87 -0.01
C 1.29 2.36 3.68
N -2.05 0.09 -1.17
O -4.04 1.48 -2.69
C -3.47 0.11 -0.79

Rotational constants (GHz): 0.272, 0.200, 0.134

C=C[C@@H](C)CCC(F)(F)F, C7H11F3

21
C7H11F3
F -0.76 1.29 3.17
C -1.55 0.57 2.36
C -0.01 -2.13 -1.67
H -0.66 -2.63 -2.37
F -2.43 1.43 1.81
H 2.39 1.51 -0.74
H 0.67 -2.74 -1.10
C -0.02 -0.80 -1.54
H -0.11 -0.86 1.85
H -1.48 -0.77 0.75
H 1.12 1.65 -1.96
C -0.77 -0.17 1.32
H -0.64 1.43 -0.10
C 0.86 -0.02 -0.61
F -2.26 -0.26 3.14
H 1.51 -0.73 -0.08
H 0.71 1.36 1.02
H 2.36 0.40 -2.12
C 0.04 0.75 0.42
C 1.74 0.94 -1.41
H -0.71 -0.22 -2.14

Rotational constants (GHz): 2.256, 0.633, 0.558

O=C[C@@H]1CC[C@@H]2NCC[C@@]2(C(=O)OCNS(=O)(=O)c2cc[nH]n2)C1, C14H20N4O5S

44
C14H20N4O5S
H -0.86 -3.18 -0.48
H -1.81 -1.18 3.50
C -0.00 -2.56 -0.72
N 1.31 0.59 -2.94
N 2.03 1.64 -2.52
O -2.58 -0.93 -1.65
H -2.98 1.65 -0.70
H -2.94 1.16 1.57
H 1.04 2.36 0.51
H 3.89 -0.75 -1.36
C -0.92 2.07 -0.34
N 0.85 0.49 2.64
H 1.72 2.56 -2.74
C -1.36 -0.23 3.24
H 0.91 -3.03 -0.35
H -0.65 1.93 2.22
O 2.47 -2.93 -2.27
H -0.74 -2.06 -2.60
H -3.13 -0.40 0.79
N 0.09 -2.38 -2.12
H 3.83 2.01 -1.45
H -1.27 2.98 0.17
C 3.16 -0.10 -1.81
H -1.99 0.58 3.62
C 2.00 -0.46 -2.51
H 0.80 0.75 -0.16
S 1.49 -2.10 -2.89
C -0.66 -1.36 1.18
O 1.19 -2.16 -4.28
C 0.32 1.55 0.39
C -2.09 1.08 -0.40
H 0.50 -1.07 4.02
H -1.21 0.38 -2.31
C -0.14 1.07 1.75
C -1.19 -0.04 1.73
H 0.12 0.54 4.65
C -2.43 0.42 0.95
C -1.94 0.09 -1.53
H 1.53 1.17 2.96
C 0.09 -0.10 3.77
O -0.73 -2.41 1.77
O -0.19 -1.28 -0.07
H -0.67 2.37 -1.36
C 3.15 1.28 -1.84

Rotational constants (GHz): 0.365, 0.187, 0.176